Computed conformers (isolated molecules, atoms numbered as in the SMILES, hydrogens last, from a machine-learned potential, ±0.4 kJ/mol)

**CC(=O)N[C@@H]1CCC[C@H]([C@@H](C)c2nncc([N+](=O)[O-])n2)CC1**

{"conformer": "1", "shape": "C1-C2-N4-C5 178°; C2-N4-C5-C6 -156°; C8-C9-C10-C11 -65°; C9-C10-C12-N13 -113°; C15-C16-N17-O18 4°", "delta_e_kj_per_mol": 0.0}
{"conformer": "2", "shape": "C1-C2-N4-C5 178°; C2-N4-C5-C6 -79°; C8-C9-C10-C11 176°; C9-C10-C12-N13 115°; C15-C16-N17-O18 13°", "delta_e_kj_per_mol": 1.9}
{"conformer": "3", "shape": "C1-C2-N4-C5 178°; C2-N4-C5-C6 -154°; C8-C9-C10-C11 -59°; C9-C10-C12-N13 -109°; C15-C16-N17-O18 175°", "delta_e_kj_per_mol": 3.0}
{"conformer": "4", "shape": "C1-C2-N4-C5 -177°; C2-N4-C5-C6 -152°; C8-C9-C10-C11 66°; C9-C10-C12-N13 121°; C15-C16-N17-O18 0°", "delta_e_kj_per_mol": 5.6}
{"conformer": "5", "shape": "C1-C2-N4-C5 -179°; C2-N4-C5-C6 -73°; C8-C9-C10-C11 67°; C9-C10-C12-N13 -57°; C15-C16-N17-O18 176°", "delta_e_kj_per_mol": 7.1}

**CC(=O)N[C@@H]1CC[C@H]1CF**

{"conformer": "1", "shape": "C1-C2-N4-C5 -180°; C2-N4-C5-C6 -171°; C7-C8-C9-F10 -67°", "delta_e_kj_per_mol": 0.0}
{"conformer": "2", "shape": "C1-C2-N4-C5 -176°; C2-N4-C5-C6 53°; C7-C8-C9-F10 53°", "delta_e_kj_per_mol": 0.1}
{"conformer": "3", "shape": "C1-C2-N4-C5 -172°; C2-N4-C5-C6 -70°; C7-C8-C9-F10 173°", "delta_e_kj_per_mol": 3.4}
{"conformer": "4", "shape": "C1-C2-N4-C5 173°; C2-N4-C5-C6 57°; C7-C8-C9-F10 168°", "delta_e_kj_per_mol": 4.5}
{"conformer": "5", "shape": "C1-C2-N4-C5 9°; C2-N4-C5-C6 -152°; C7-C8-C9-F10 55°", "delta_e_kj_per_mol": 7.0}

**CC(=O)O[C@@H](C)C[C@@H]1CO1**

{"conformer": "1", "shape": "C1-C2-O4-C5 -180°; C2-O4-C5-C6 157°; O4-C5-C7-C8 173°; C5-C7-C8-C9 150°", "delta_e_kj_per_mol": 0.0}
{"conformer": "2", "shape": "C1-C2-O4-C5 180°; C2-O4-C5-C6 81°; O4-C5-C7-C8 64°; C5-C7-C8-C9 144°", "delta_e_kj_per_mol": 0.1}
{"conformer": "3", "shape": "C1-C2-O4-C5 -179°; C2-O4-C5-C6 83°; O4-C5-C7-C8 66°; C5-C7-C8-C9 -94°", "delta_e_kj_per_mol": 1.6}
{"conformer": "4", "shape": "C1-C2-O4-C5 -178°; C2-O4-C5-C6 82°; O4-C5-C7-C8 174°; C5-C7-C8-C9 152°", "delta_e_kj_per_mol": 1.8}
{"conformer": "5", "shape": "C1-C2-O4-C5 179°; C2-O4-C5-C6 157°; O4-C5-C7-C8 169°; C5-C7-C8-C9 -88°", "delta_e_kj_per_mol": 4.0}

**CC(=O)O[C@@H](C)C[C@H]1CO1**

{"conformer": "1", "shape": "C1-C2-O4-C5 172°; C2-O4-C5-C6 146°; O4-C5-C7-C8 59°; C5-C7-C8-C9 -150°", "delta_e_kj_per_mol": 0.0}
{"conformer": "2", "shape": "C1-C2-O4-C5 -179°; C2-O4-C5-C6 155°; O4-C5-C7-C8 -62°; C5-C7-C8-C9 -153°", "delta_e_kj_per_mol": 1.5}
{"conformer": "3", "shape": "C1-C2-O4-C5 -179°; C2-O4-C5-C6 81°; O4-C5-C7-C8 -64°; C5-C7-C8-C9 -153°", "delta_e_kj_per_mol": 2.1}
{"conformer": "4", "shape": "C1-C2-O4-C5 -179°; C2-O4-C5-C6 82°; O4-C5-C7-C8 63°; C5-C7-C8-C9 91°", "delta_e_kj_per_mol": 2.4}
{"conformer": "5", "shape": "C1-C2-O4-C5 180°; C2-O4-C5-C6 80°; O4-C5-C7-C8 173°; C5-C7-C8-C9 -140°", "delta_e_kj_per_mol": 4.1}

**N[C@@H]1COCO1**

{"conformer": "1", "shape": "H7-N1-C2-C3 56°", "delta_e_kj_per_mol": 0.0}
{"conformer": "2", "shape": "H7-N1-C2-C3 62°", "delta_e_kj_per_mol": 3.5}
{"conformer": "3", "shape": "H7-N1-C2-C3 -56°", "delta_e_kj_per_mol": 10.1}
{"conformer": "4", "shape": "H7-N1-C2-C3 -77°", "delta_e_kj_per_mol": 15.1}

**CCNc1cccc([N+](=O)[O-])c1**

{"conformer": "1", "shape": "C1-C2-N3-C4 174°; C2-N3-C4-C5 -166°; C7-C8-N9-O10 -1°", "delta_e_kj_per_mol": 0.0}
{"conformer": "2", "shape": "C1-C2-N3-C4 173°; C2-N3-C4-C5 18°; C7-C8-N9-O10 2°", "delta_e_kj_per_mol": 1.0}
{"conformer": "3", "shape": "C1-C2-N3-C4 67°; C2-N3-C4-C5 -163°; C7-C8-N9-O10 177°", "delta_e_kj_per_mol": 1.9}
{"conformer": "4", "shape": "C1-C2-N3-C4 67°; C2-N3-C4-C5 21°; C7-C8-N9-O10 -177°", "delta_e_kj_per_mol": 3.1}
{"conformer": "5", "shape": "C1-C2-N3-C4 86°; C2-N3-C4-C5 168°; C7-C8-N9-O10 177°", "delta_e_kj_per_mol": 3.5}